## Heats of reaction (calculated, gas phase, 298.15 K, from a machine-learned potential, ±3 kJ/mol)

| reaction | ΔH (kJ/mol) | ΔG (kJ/mol) |
| --- | --- | --- |
| CCCC(=O)CF + C → CCCC + O=CCF | 46 | 40 |
| CC(C)(C)CCCCC(=O)OO + [H][H] → CC(C)(C)CCCCC(=O)O + O | -326 | -338 |
| CNc1nc2nc(CSC)[nH]c2cc1Br + ClCl → CNc1nc2nc(CSC)[nH]c2c(Cl)c1Br + Cl | -118 | -115 |
| CCCC#CCO + ClCl → CCCC#CC(O)Cl + Cl | -130 | -126 |
| CSC1CCC(=O)C(C2CC2)C1 + CO → COC1(O)CCC(SC)CC1C1CC1 | -51 | 8 |
| FC(F)c1cncnc1 + C → Cc1cncnc1 + FCF | 14 | 4 |
| N#CC1CCCC1c1ccccc1 + ClCl → N#CC1CCCC1c1ccccc1Cl + Cl | -123 | -121 |
| C#CC(C)CC(F)(F)F + ClCl → C#CC(C)(Cl)CC(F)(F)F + Cl | -109 | -104 |